Conformers (calculated, gas phase, atoms numbered as in the SMILES, hydrogens last, from a machine-learned potential, ±0.4 kJ/mol)

COc1cccc(Cc2ccccc2)c1

conformer	shape	ΔE (kJ/mol)
1	C1-O2-C3-C4 179°; C6-C7-C8-C9 -130°; C7-C8-C9-C10 -121°	0.00
2	C1-O2-C3-C4 179°; C6-C7-C8-C9 -123°; C7-C8-C9-C10 -119°	0.15
3	C1-O2-C3-C4 -1°; C6-C7-C8-C9 -65°; C7-C8-C9-C10 -65°	1.49
4	C1-O2-C3-C4 -1°; C6-C7-C8-C9 -116°; C7-C8-C9-C10 -119°	2.15
5	C1-O2-C3-C4 -1°; C6-C7-C8-C9 -76°; C7-C8-C9-C10 -75°	2.24

COC(=O)[C@H]1CC[C@]2(O)C[C@H](OC)C[C@H]2[C@@H]1CC(=O)c1cnns1

conformer	shape	ΔE (kJ/mol)
1	C1-O2-C3-O4 4°; O2-C3-C5-C6 -34°; C7-C8-O9-H33 -67°; C10-C11-O12-C13 166°; C15-C16-C17-C18 160°; C3 on C5 equatorial; O9 on C8 axial; C10 on C8 equatorial; C14 on C15 equatorial; C17 on C16 equatorial	0.00
2	C1-O2-C3-O4 0°; O2-C3-C5-C6 -58°; C7-C8-O9-H33 -68°; C10-C11-O12-C13 166°; C15-C16-C17-C18 82°; C3 on C5 equatorial; O9 on C8 axial; C10 on C8 equatorial; C14 on C15 equatorial; C17 on C16 equatorial	6.52
3	C1-O2-C3-O4 -1°; O2-C3-C5-C6 -58°; C7-C8-O9-H33 171°; C10-C11-O12-C13 72°; C15-C16-C17-C18 82°; C3 on C5 equatorial; O9 on C8 axial; C10 on C8 equatorial; C14 on C15 equatorial; C17 on C16 equatorial	8.60
4	C1-O2-C3-O4 -2°; O2-C3-C5-C6 91°; C7-C8-O9-H33 49°; C10-C11-O12-C13 70°; C15-C16-C17-C18 171°; hydrogen bond O9-H···O4 1.90 Å	8.83
5	C1-O2-C3-O4 -2°; O2-C3-C5-C6 93°; C7-C8-O9-H33 48°; C10-C11-O12-C13 70°; C15-C16-C17-C18 171°; hydrogen bond O9-H···O4 1.89 Å	8.84

COC(=O)[C@H]1CC[C@]2(O)C[C@@H](OC)C[C@H]2[C@H]1CC(=O)c1cnns1

conformer	shape	ΔE (kJ/mol)
1	C1-O2-C3-O4 -1°; O2-C3-C5-C6 169°; C7-C8-O9-H33 -156°; C10-C11-O12-C13 -173°; C15-C16-C17-C18 -73°; C3 on C5 equatorial; O9 on C8 axial; C10 on C8 equatorial; C14 on C15 equatorial; C17 on C16 axial; hydrogen bond O9-H···O12 1.91 Å	0.00
2	C1-O2-C3-O4 3°; O2-C3-C5-C6 -51°; C7-C8-O9-H33 -157°; C10-C11-O12-C13 -171°; C15-C16-C17-C18 -156°; C3 on C5 equatorial; O9 on C8 axial; C10 on C8 equatorial; C14 on C15 equatorial; C17 on C16 axial; hydrogen bond O9-H···O12 1.99 Å	4.09
3	C1-O2-C3-O4 -1°; O2-C3-C5-C6 173°; C7-C8-O9-H33 -158°; C10-C11-O12-C13 -80°; C15-C16-C17-C18 -72°; C3 on C5 equatorial; O9 on C8 axial; C10 on C8 equatorial; C14 on C15 equatorial; C17 on C16 axial; hydrogen bond O9-H···O12 1.97 Å	4.31
4	C1-O2-C3-O4 -1°; O2-C3-C5-C6 25°; C7-C8-O9-H33 -156°; C10-C11-O12-C13 -174°; C15-C16-C17-C18 -70°; C3 on C5 equatorial; O9 on C8 axial; C10 on C8 equatorial; C14 on C15 equatorial; C17 on C16 axial; hydrogen bond O9-H···O12 1.91 Å	5.33
5	C1-O2-C3-O4 -1°; O2-C3-C5-C6 46°; C7-C8-O9-H33 -155°; C10-C11-O12-C13 -172°; C15-C16-C17-C18 -86°; C3 on C5 equatorial; O9 on C8 axial; C10 on C8 equatorial; C14 on C15 equatorial; C17 on C16 axial; hydrogen bond O9-H···O12 2.01 Å	7.70

COC(=O)[C@H]1CC[C@]2(O)C[C@@H](OC)C[C@@H]2[C@@H]1CC(=O)c1cnns1

conformer	shape	ΔE (kJ/mol)
1	C1-O2-C3-O4 2°; O2-C3-C5-C6 80°; C7-C8-O9-H33 180°; C10-C11-O12-C13 -69°; C15-C16-C17-C18 62°; C3 on C5 equatorial; O9 on C8 axial; C10 on C8 equatorial; C14 on C15 axial; C17 on C16 equatorial	0.00
2	C1-O2-C3-O4 2°; O2-C3-C5-C6 82°; C7-C8-O9-H33 -179°; C10-C11-O12-C13 -176°; C15-C16-C17-C18 55°; C3 on C5 equatorial; O9 on C8 axial; C10 on C8 equatorial; C14 on C15 axial; C17 on C16 equatorial	3.86
3	C1-O2-C3-O4 2°; O2-C3-C5-C6 84°; C7-C8-O9-H33 59°; C10-C11-O12-C13 -68°; C15-C16-C17-C18 61°; C3 on C5 equatorial; O9 on C8 axial; C10 on C8 equatorial; C14 on C15 axial; C17 on C16 equatorial	5.83
4	C1-O2-C3-O4 -1°; O2-C3-C5-C6 -75°; C7-C8-O9-H33 -179°; C10-C11-O12-C13 -173°; C15-C16-C17-C18 55°; C3 on C5 equatorial; O9 on C8 axial; C10 on C8 equatorial; C14 on C15 axial; C17 on C16 equatorial	7.76
5	C1-O2-C3-O4 4°; O2-C3-C5-C6 -31°; C7-C8-O9-H33 -180°; C10-C11-O12-C13 -165°; C15-C16-C17-C18 154°; C3 on C5 equatorial; O9 on C8 axial; C10 on C8 equatorial; C14 on C15 axial; C17 on C16 equatorial	8.05